# Bonds broken and formed (calculated, gas phase, 298.15 K, bond dissociation enthalpies in kcal/mol, ±0.4 kcal/mol)

C#CC1C=N1 + ClCl (chlorine) -> C#CC1(Cl)C=N1 + Cl (hydrogen chloride); broken C-H in C#CC1C=N1 97.6, Cl-Cl in ClCl (chlorine) 57.8; formed C-Cl in C#CC1(Cl)C=N1 80.0, H-Cl in Cl (hydrogen chloride) 103.0; ΔH 155.4 - 183.0 = -27.6 kcal/mol